Computed vibrations (isolated molecules, harmonic):

COc1cn(C#N)nc1CCc1ccccc1F, C13H12FN3O

Frequencies (harmonic, cm-1): 18, 36, 46, 70, 85, 105, 127, 142, 186, 210, 224, 279, 298, 314, 356, 425, 436, 473, 479, 497, 531, 551, 566, 588, 589, 606, 628, 725, 741, 748, 756, 771, 806, 847, 870, 929, 962, 967, 982, 995, 1019, 1056, 1076, 1120, 1167, 1171, 1183, 1185, 1207, 1224, 1236, 1238, 1267, 1288, 1308, 1332, 1362, 1374, 1418, 1450, 1474, 1487, 1487, 1498, 1501, 1511, 1534, 1544, 1635, 1654, 1664, 2306, 3019, 3059, 3066, 3088, 3110, 3124, 3167, 3175, 3191, 3205, 3216, 3288
Zero-point energy: 145.3 kcal/mol
Entropy at 298.15 K (vibrations below 60 cm^-1 counted as 60): 535.4 J/(mol K)
Rotational constants (GHz): 0.756, 0.292, 0.274

O=[N+]([O-])[C@]1(CCO)CC[C@H]1C[C@H](C#CCl)c1nccs1, C13H15ClN2O3S

Frequencies (harmonic, cm-1): 14, 31, 32, 38, 47, 51, 76, 88, 102, 109, 166, 181, 199, 214, 222, 267, 273, 296, 307, 333, 364, 364, 398, 415, 436, 492, 524, 554, 600, 616, 619, 676, 709, 735, 746, 770, 782, 792, 818, 849, 890, 900, 909, 916, 942, 957, 990, 1005, 1034, 1075, 1082, 1092, 1095, 1123, 1140, 1168, 1171, 1186, 1216, 1228, 1238, 1248, 1265, 1270, 1289, 1306, 1323, 1332, 1352, 1356, 1365, 1402, 1406, 1419, 1436, 1469, 1481, 1487, 1490, 1508, 1519, 1542, 1593, 2296, 3030, 3043, 3048, 3050, 3056, 3076, 3090, 3095, 3105, 3115, 3139, 3156, 3232, 3265, 3847
Zero-point energy: 168.9 kcal/mol
Entropy at 298.15 K (vibrations below 60 cm^-1 counted as 60): 625.8 J/(mol K)
Rotational constants (GHz): 0.349, 0.188, 0.141

NCCBF, C2H7BFN

Frequencies (harmonic, cm-1): 50, 179, 205, 317, 407, 484, 735, 833, 900, 928, 950, 1036, 1076, 1096, 1116, 1216, 1275, 1324, 1386, 1410, 1468, 1527, 1658, 2618, 3016, 3041, 3079, 3096, 3503, 3594
Zero-point energy: 62.2 kcal/mol
Entropy at 298.15 K (vibrations below 60 cm^-1 counted as 60): 325.5 J/(mol K)
Rotational constants (GHz): 9.025, 3.281, 2.703

C=C(N)CO/C=C/C(C)(C)C, C9H17NO

Frequencies (harmonic, cm-1): 40, 45, 98, 111, 129, 209, 225, 242, 291, 292, 319, 335, 349, 371, 400, 421, 459, 479, 489, 564, 637, 674, 750, 803, 825, 831, 918, 943, 951, 960, 967, 971, 991, 1016, 1050, 1051, 1057, 1159, 1187, 1246, 1256, 1262, 1312, 1332, 1365, 1377, 1397, 1401, 1422, 1427, 1463, 1486, 1491, 1495, 1506, 1510, 1511, 1526, 1654, 1704, 1719, 3011, 3022, 3025, 3030, 3081, 3098, 3101, 3106, 3108, 3110, 3111, 3161, 3166, 3216, 3257, 3554, 3655
Zero-point energy: 156.2 kcal/mol
Entropy at 298.15 K (vibrations below 60 cm^-1 counted as 60): 467.8 J/(mol K)
Rotational constants (GHz): 2.645, 0.407, 0.391

C=C(N)CO/C=C\C(C)(C)C, C9H17NO

Frequencies (harmonic, cm-1): 23, 43, 65, 94, 132, 231, 250, 266, 271, 293, 297, 334, 366, 370, 388, 417, 437, 451, 566, 617, 662, 712, 733, 742, 785, 825, 883, 914, 928, 948, 953, 964, 991, 998, 1053, 1056, 1079, 1130, 1150, 1237, 1248, 1271, 1297, 1315, 1375, 1392, 1398, 1405, 1419, 1440, 1459, 1484, 1494, 1497, 1497, 1506, 1511, 1529, 1652, 1708, 1715, 3024, 3025, 3030, 3054, 3097, 3100, 3102, 3107, 3118, 3119, 3127, 3157, 3158, 3180, 3253, 3552, 3656
Zero-point energy: 156.0 kcal/mol
Entropy at 298.15 K (vibrations below 60 cm^-1 counted as 60): 469.4 J/(mol K)
Rotational constants (GHz): 2.346, 0.526, 0.508

CC[C@H]1Cc2ncnnc2C1, C8H11N3

Frequencies (harmonic, cm-1): 65, 104, 152, 192, 236, 271, 333, 369, 390, 458, 517, 544, 619, 654, 772, 783, 784, 853, 907, 919, 944, 962, 979, 1014, 1031, 1075, 1132, 1144, 1149, 1194, 1221, 1236, 1237, 1284, 1306, 1312, 1337, 1370, 1397, 1404, 1421, 1435, 1473, 1484, 1496, 1510, 1514, 1591, 1616, 3016, 3023, 3029, 3035, 3038, 3065, 3111, 3118, 3120, 3123, 3206
Zero-point energy: 115.9 kcal/mol
Entropy at 298.15 K (vibrations below 60 cm^-1 counted as 60): 398.1 J/(mol K)
Rotational constants (GHz): 3.237, 0.670, 0.569